## Computed proton affinities (isolated molecules, 298.15 K, from a machine-learned potential, ±2 kJ/mol)

### CC(C)c1nc(O)co1

ion formed,atom,proton affinity (kJ/mol)
CC(C)c1[nH+]c(O)co1,N,903.7
CC(C)c1nc([OH2+])co1,O,721.2

### NCc1cscc1C(N)=O

ion formed,atom,proton affinity (kJ/mol)
NC(=O)c1cscc1C[NH3+],N,981.2